Bonds broken and formed (computed, isolated molecules, 298.15 K, bond dissociation enthalpies in kJ/mol, from a machine-learned potential, ±2 kJ/mol):

CSCOC(=O)C(C)N + ClCl -> Cl + CSC(Cl)OC(=O)C(C)N: ΔH -115.9 kJ/mol
  broken: H-C in CSCOC(=O)C(C)N 397.2, Cl-Cl in ClCl 242.0
  formed: H-Cl in Cl 431.1, C-Cl in CSC(Cl)OC(=O)C(C)N 324.0